Reaction thermochemistry, computed (isolated molecules, 298.15 K, from a machine-learned potential, ±0.6 kcal/mol)

reaction	type	ΔH (kcal/mol)
CCCOS(=O)(=O)O + C ⇌ CC + CCOS(=O)(=O)O	exchange of groups with methane	2.7
CCCOS(=O)(=O)O + O ⇌ CCCO + O=S(=O)(O)O	hydrolysis of the sulfonate or sulfate	6.3